Bond lengths and angles of C=CC[C@H]1C=C[C@@H](c2ccc(N)cc2)C=C1 (calculated, isolated molecules, atoms numbered as in the SMILES, hydrogens last)

bond     length (Å)
C1=C2    1.332
C2-C3    1.496
C3-C4    1.545
C4-C5    1.498
C5=C6    1.333
C6-C7    1.502
C7-C8    1.518
C8:C9    1.392
C9:C10   1.390
C10:C11  1.394
C11-N12  1.399
C11:C13  1.397
C13:C14  1.387
C7-C15   1.504
C15=C16  1.333
C16-C4   1.499
C14:C8   1.395

angle      value (degrees)
C1-C2-C3   124.4
C2-C3-C4   113.2
C3-C4-C5   111.4
C3-C4-C16  111.3
C5-C4-C16  111.8
C4-C5-C6   124.2
C5-C6-C7   124.1
C6-C7-C8   111.5
C6-C7-C15  111.6
C8-C7-C15  110.6
C7-C8-C9   121.2
C7-C8-C14  120.8
C9-C8-C14  118.0
C8-C9-C10  121.4